Calculated bond dissociation enthalpy by substituent (isolated molecules, 298.15 K, ±0.02 eV)

substituent	molecule	product	bond dissociation enthalpy (eV)
dimethylamino	CN(C)c1csc(C(C)(C)C)n1	CN(C)c1[c]sc(C(C)(C)C)n1 + [H]	4.842
phenyl	CC(C)(C)c1nc(-c2ccccc2)cs1	CC(C)(C)c1nc(-c2ccccc2)[c]s1 + [H]	5.102
tert-butyl	CC(C)(C)c1csc(C(C)(C)C)n1	CC(C)(C)c1[c]sc(C(C)(C)C)n1 + [H]	5.102
isopropyl	CC(C)c1csc(C(C)(C)C)n1	CC(C)c1[c]sc(C(C)(C)C)n1 + [H]	5.120
vinyl	C=Cc1csc(C(C)(C)C)n1	C=Cc1[c]sc(C(C)(C)C)n1 + [H]	5.125
methyl	Cc1csc(C(C)(C)C)n1	Cc1[c]sc(C(C)(C)C)n1 + [H]	5.127
aminomethyl	CC(C)(C)c1nc(CN)cs1	CC(C)(C)c1nc(CN)[c]s1 + [H]	5.127
ethyl	CCc1csc(C(C)(C)C)n1	CCc1[c]sc(C(C)(C)C)n1 + [H]	5.128
H	CC(C)(C)c1nccs1	CC(C)(C)c1nc[c]s1 + [H]	5.129
cyclopropyl	CC(C)(C)c1nc(C2CC2)cs1	CC(C)(C)c1nc(C2CC2)[c]s1 + [H]	5.132
benzyl	CC(C)(C)c1nc(Cc2ccccc2)cs1	CC(C)(C)c1nc(Cc2ccccc2)[c]s1 + [H]	5.133
hydroxymethyl	CC(C)(C)c1nc(CO)cs1	CC(C)(C)c1nc(CO)[c]s1 + [H]	5.140
acetoxy	CC(=O)Oc1csc(C(C)(C)C)n1	CC(=O)Oc1[c]sc(C(C)(C)C)n1 + [H]	5.147
ethynyl	C#Cc1csc(C(C)(C)C)n1	C#Cc1[c]sc(C(C)(C)C)n1 + [H]	5.157
methoxy	COc1csc(C(C)(C)C)n1	COc1[c]sc(C(C)(C)C)n1 + [H]	5.162
mercapto	CC(C)(C)c1nc(S)cs1	CC(C)(C)c1nc(S)[c]s1 + [H]	5.163
amino	CC(C)(C)c1nc(N)cs1	CC(C)(C)c1nc(N)[c]s1 + [H]	5.166
methylthio	CSc1csc(C(C)(C)C)n1	CSc1[c]sc(C(C)(C)C)n1 + [H]	5.168
methoxycarbonyl	COC(=O)c1csc(C(C)(C)C)n1	COC(=O)c1[c]sc(C(C)(C)C)n1 + [H]	5.170
cyano	CC(C)(C)c1nc(C#N)cs1	CC(C)(C)c1nc(C#N)[c]s1 + [H]	5.183
acetamido	CC(=O)Nc1csc(C(C)(C)C)n1	CC(=O)Nc1[c]sc(C(C)(C)C)n1 + [H]	5.185
trifluoromethyl	CC(C)(C)c1nc(C(F)(F)F)cs1	CC(C)(C)c1nc(C(F)(F)F)[c]s1 + [H]	5.187
bromo	CC(C)(C)c1nc(Br)cs1	CC(C)(C)c1nc(Br)[c]s1 + [H]	5.187
formyl	CC(C)(C)c1nc(C=O)cs1	CC(C)(C)c1nc(C=O)[c]s1 + [H]	5.191
acetyl	CC(=O)c1csc(C(C)(C)C)n1	CC(=O)c1[c]sc(C(C)(C)C)n1 + [H]	5.191
chloro	CC(C)(C)c1nc(Cl)cs1	CC(C)(C)c1nc(Cl)[c]s1 + [H]	5.193
hydroxy	CC(C)(C)c1nc(O)cs1	CC(C)(C)c1nc(O)[c]s1 + [H]	5.214
carbamoyl	CC(C)(C)c1nc(C(N)=O)cs1	CC(C)(C)c1nc(C(N)=O)[c]s1 + [H]	5.215
fluoro	CC(C)(C)c1nc(F)cs1	CC(C)(C)c1nc(F)[c]s1 + [H]	5.222
carboxy	CC(C)(C)c1nc(C(=O)O)cs1	CC(C)(C)c1nc(C(=O)O)[c]s1 + [H]	5.223
nitro	CC(C)(C)c1nc([N+](=O)[O-])cs1	CC(C)(C)c1nc([N+](=O)[O-])[c]s1 + [H]	5.225
methylsulfonyl	CC(C)(C)c1nc(S(C)(=O)=O)cs1	CC(C)(C)c1nc(S(C)(=O)=O)[c]s1 + [H]	5.243

substituent	molecule	product	bond dissociation enthalpy (eV)
4-fluorophenyl	COCCOCOCc1ccc(F)cc1	COCCOC[O] + [CH2]c1ccc(F)cc1	3.152
carboxy	COCCOCOCC(=O)O	COCCOC[O] + [CH2]C(=O)O	3.429
H	COCCOCOC	COCCOC[O] + [CH3]	3.620
chloro	COCCOCOCCl	COCCOC[O] + [CH2]Cl	3.695
difluoromethyl	COCCOCOCC(F)F	COCCOC[O] + [CH2]C(F)F	3.697
methoxy	COCCOCOCOC	COCCOC[O] + [CH2]OC	3.785